Calculated tautomers (isolated molecules, 298.15 K, ±1.5 kJ/mol):

| tautomer A | tautomer B | ΔH (A to B) (kJ/mol) | ΔG (A to B) (kJ/mol) | B at equilibrium (%) |
| --- | --- | --- | --- | --- |
| NC1CC(Cc2ccccc2)OC1=O | NC1=C(O)OC(Cc2ccccc2)C1 | 101 | 99 | <1 |
| NC1CC(Cc2ccccc2)OC1=O | N=C1CC(Cc2ccccc2)OC1O | 87 | 84 | <1 |
| NC1CC(Cc2ccccc2)OC1=O | NC1=CC(Cc2ccccc2)OC1O | 75 | 75 | <1 |
| NC1CC(Cl)OC1=O | NC1=C(O)OC(Cl)C1 | 100 | 97 | <1 |
| NC1CC(Cl)OC1=O | N=C1CC(Cl)OC1O | 73 | 74 | <1 |
| NC1CC(Cl)OC1=O | NC1=CC(Cl)OC1O | 67 | 66 | <1 |
| NC1CC(F)C(=O)O1 | NC1CC(F)=C(O)O1 | 116 | 114 | <1 |
| NC1CC(F)OC1=O | NC1=CC(F)OC1O | 70 | 70 | <1 |
| NC1CC(F)OC1=O | N=C1CC(F)OC1O | 75 | 74 | <1 |
| NC1CC(F)OC1=O | NC1=C(O)OC(F)C1 | 94 | 94 | <1 |
| NC1CC(N)C(=O)O1 | NC1=CC(N)OC1O | 80 | 77 | <1 |
| NC1CC(N)C(=O)O1 | NC1=C(O)OC(N)C1 | 97 | 94 | <1 |
| NC1CC(N)C(=O)O1 | N=C1CC(N)OC1O | 84 | 84 | <1 |
| NC1CC(O)C(=O)O1 | NC1CC(=O)C(O)O1 | 63 | 64 | <1 |
| NC1CC(O)C(=O)O1 | NC1CC(O)=C(O)O1 | 116 | 112 | <1 |
| NC1CC(O)C(=O)O1 | NC1C=C(O)C(O)O1 | 95 | 93 | <1 |